## Tautomers, computed (isolated molecules, 298.15 K, ±0.5 kcal/mol)

tautomer A: tautomer B; ΔH (A to B) (kcal/mol); ΔG (A to B) (kcal/mol); B at equilibrium (%)
C#CCC(N)C=C(O)OC: C#CCC(N)CC(=O)OC; -22.6; -23.3; >99